Acidities, computed (isolated molecules, 298.15 K, machine-learned potential, ±0.018 eV):

C[Si](C)(C)CS:

ion formed	atom	deprotonation enthalpy (eV)
C[Si](C)(C)C[S-]	S	15.223

FC(F)(F)OCS:

ion formed	atom	deprotonation enthalpy (eV)
FC(F)(F)OC[S-]	S	14.685

FCCS:

ion formed	atom	deprotonation enthalpy (eV)
FCC[S-]	S	15.053

Fc1ccc(CS)cc1:

ion formed	atom	deprotonation enthalpy (eV)
Fc1ccc(C[S-])cc1	S	15.073

OB(O)CS:

ion formed	atom	deprotonation enthalpy (eV)
OB(O)C[S-]	S	14.964
[O-]B(O)CS	O	15.172

SCC1CCC1:

ion formed	atom	deprotonation enthalpy (eV)
[S-]CC1CCC1	S	15.338

SCC1CO1:

ion formed	atom	deprotonation enthalpy (eV)
[S-]CC1CO1	S	15.116

SCCCl:

ion formed	atom	deprotonation enthalpy (eV)
[S-]CCCl	S	14.924

SCCl:

ion formed	atom	deprotonation enthalpy (eV)
[S-]CCl	S	14.775

SCOc1ccccc1:

ion formed	atom	deprotonation enthalpy (eV)
[S-]COc1ccccc1	S	14.855

SCS:

ion formed	atom	deprotonation enthalpy (eV)
[S-]CS	S	14.994

SCc1ccncc1:

ion formed	atom	deprotonation enthalpy (eV)
[S-]Cc1ccncc1	S	14.936